# Calculated conformers (isolated molecules, atoms numbered as in the SMILES, hydrogens last, ±0.4 kJ/mol)

## Nc1ccc([C@H](N)CCl)cc1

| conformer | shape | energy above the lowest (kJ/mol) |
| --- | --- | --- |
| 1 | H12-N1-C2-C3 -27°; C4-C5-C6-N7 -144°; C5-C6-N7-H17 -179°; C5-C6-C8-Cl9 -175° | 0.00 |
| 2 | H12-N1-C2-C3 -156°; C4-C5-C6-N7 -135°; C5-C6-N7-H17 167°; C5-C6-C8-Cl9 -67° | 7.33 |
| 3 | H12-N1-C2-C3 156°; C4-C5-C6-N7 31°; C5-C6-N7-H17 48°; C5-C6-C8-Cl9 67° | 7.93 |
| 4 | H12-N1-C2-C3 -27°; C4-C5-C6-N7 65°; C5-C6-N7-H17 -53°; C5-C6-C8-Cl9 -177° | 9.26 |
| 5 | H12-N1-C2-C3 156°; C4-C5-C6-N7 -115°; C5-C6-N7-H17 64°; C5-C6-C8-Cl9 -59° | 12.25 |

## Nc1ccc([C@H](N)CO)cc1

| conformer | shape | energy above the lowest (kJ/mol) |
| --- | --- | --- |
| 1 | H12-N1-C2-C3 26°; C4-C5-C6-N7 -125°; C5-C6-N7-H17 -49°; C5-C6-C8-O9 -178°; C6-C8-O9-H21 -40°; hydrogen bond O9-H···N7 2.19 Å | 0.00 |
| 2 | H12-N1-C2-C3 27°; C4-C5-C6-N7 -144°; C5-C6-N7-H17 67°; C5-C6-C8-O9 -177°; C6-C8-O9-H21 -169° | 3.35 |
| 3 | H12-N1-C2-C3 -156°; C4-C5-C6-N7 -141°; C5-C6-N7-H17 58°; C5-C6-C8-O9 -62°; C6-C8-O9-H21 59° | 3.62 |
| 4 | H12-N1-C2-C3 -156°; C4-C5-C6-N7 44°; C5-C6-N7-H17 47°; C5-C6-C8-O9 177°; C6-C8-O9-H21 -77° | 4.08 |
| 5 | H12-N1-C2-C3 -26°; C4-C5-C6-N7 31°; C5-C6-N7-H17 -76°; C5-C6-C8-O9 64°; C6-C8-O9-H21 -65° | 4.47 |

## Nc1ccc(C[C@H](N)c2ccccc2)cc1

| conformer | shape | energy above the lowest (kJ/mol) |
| --- | --- | --- |
| 1 | H17-N1-C2-C3 -156°; C4-C5-C6-C7 99°; C5-C6-C7-N8 -63°; C6-C7-N8-H24 176°; C6-C7-C9-C10 82° | 0.00 |
| 2 | H17-N1-C2-C3 -27°; C4-C5-C6-C7 -93°; C5-C6-C7-N8 -177°; C6-C7-N8-H24 61°; C6-C7-C9-C10 80° | 1.20 |
| 3 | H17-N1-C2-C3 -157°; C4-C5-C6-C7 80°; C5-C6-C7-N8 -177°; C6-C7-N8-H24 59°; C6-C7-C9-C10 82° | 1.48 |
| 4 | H17-N1-C2-C3 -28°; C4-C5-C6-C7 -90°; C5-C6-C7-N8 63°; C6-C7-N8-H24 -176°; C6-C7-C9-C10 -82° | 1.96 |
| 5 | H17-N1-C2-C3 -155°; C4-C5-C6-C7 -91°; C5-C6-C7-N8 -172°; C6-C7-N8-H24 -57°; C6-C7-C9-C10 -101° | 4.85 |

## Nc1ccc(C[C@H](N)c2ccco2)cc1

| conformer | shape | energy above the lowest (kJ/mol) |
| --- | --- | --- |
| 1 | H16-N1-C2-C3 156°; C4-C5-C6-C7 83°; C5-C6-C7-N8 61°; C6-C7-N8-H23 -179°; C6-C7-C9-C10 115° | 0.00 |
| 2 | H16-N1-C2-C3 -156°; C4-C5-C6-C7 100°; C5-C6-C7-N8 -65°; C6-C7-N8-H23 56°; C6-C7-C9-C10 105° | 2.18 |
| 3 | H16-N1-C2-C3 27°; C4-C5-C6-C7 -90°; C5-C6-C7-N8 -175°; C6-C7-N8-H23 -63°; C6-C7-C9-C10 -119° | 2.82 |
| 4 | H16-N1-C2-C3 -28°; C4-C5-C6-C7 79°; C5-C6-C7-N8 56°; C6-C7-N8-H23 -51°; C6-C7-C9-C10 128° | 3.17 |

## C#C[C@H](O)CC(C)(C)C

| conformer | shape | energy above the lowest (kJ/mol) |
| --- | --- | --- |
| 1 | C2-C3-O4-H12 46°; C2-C3-C5-C6 -176°; C3-C5-C6-C7 -77° | 0.00 |
| 2 | C2-C3-O4-H12 42°; C2-C3-C5-C6 -80°; C3-C5-C6-C7 60° | 1.65 |
| 3 | C2-C3-O4-H12 49°; C2-C3-C5-C6 73°; C3-C5-C6-C7 76° | 8.21 |
| 4 | C2-C3-O4-H12 -44°; C2-C3-C5-C6 75°; C3-C5-C6-C7 -48° | 12.86 |

## C#C[C@H](O)CC(C)C

| conformer | shape | energy above the lowest (kJ/mol) |
| --- | --- | --- |
| 1 | C2-C3-O4-H11 47°; C2-C3-C5-C6 179°; C3-C5-C6-C7 60° | 0.00 |
| 2 | C2-C3-O4-H11 -54°; C2-C3-C5-C6 -60°; C3-C5-C6-C7 177° | 1.05 |
| 3 | C2-C3-O4-H11 50°; C2-C3-C5-C6 48°; C3-C5-C6-C7 -173° | 5.48 |
| 4 | C2-C3-O4-H11 47°; C2-C3-C5-C6 -168°; C3-C5-C6-C7 -74° | 6.02 |
| 5 | C2-C3-O4-H11 41°; C2-C3-C5-C6 -82°; C3-C5-C6-C7 63° | 6.17 |